**Computed electron affinities of radicals (gas phase, 298.15 K, ±3 kJ/mol)**

{"radical": "CC(CC[O])c1c[nH]c(C#Cc2cncnn2)n1", "anion": "CC(CC[O-])c1c[nH]c(C#Cc2cncnn2)n1", "electron_affinity_kj_per_mol": 230}
{"radical": "CC(CCO)C1=C[N]C(C#Cc2cncnn2)=N1", "anion": "CC(CCO)c1c[n-]c(C#Cc2cncnn2)n1", "electron_affinity_kj_per_mol": 335}